Calculated conformers (gas phase, atoms numbered as in the SMILES, hydrogens last, from a machine-learned potential, ±0.004 eV):

ON[C@H]1CC[C@H]2CCNC[C@@H]21:

conformer: shape, ΔE (eV)
- 1: H12-O1-N2-C3 127°; O1-N2-C3-C4 169°; C5 on C6 equatorial; C3 on C11 equatorial, 0.000
- 2: H12-O1-N2-C3 -126°; O1-N2-C3-C4 -178°; C5 on C6 equatorial; C3 on C11 equatorial, 0.012
- 3: H12-O1-N2-C3 -126°; O1-N2-C3-C4 76°; C5 on C6 equatorial; C3 on C11 equatorial, 0.013
- 4: H12-O1-N2-C3 -126°; O1-N2-C3-C4 -49°; C5 on C6 equatorial; C3 on C11 equatorial, 0.030
- 5: H12-O1-N2-C3 -51°; O1-N2-C3-C4 170°; C5 on C6 equatorial; C3 on C11 equatorial, 0.144

ON[C@H]1CC[C@@H]2CCNC[C@H]21:

- 1: H12-O1-N2-C3 125°; O1-N2-C3-C4 161°; C5 on C6 equatorial; C3 on C11 equatorial, 0.000
- 2: H12-O1-N2-C3 123°; O1-N2-C3-C4 56°; C5 on C6 equatorial; C3 on C11 equatorial, 0.039
- 3: H12-O1-N2-C3 127°; O1-N2-C3-C4 -67°; C5 on C6 equatorial; C3 on C11 equatorial, 0.041
- 4: H12-O1-N2-C3 -50°; O1-N2-C3-C4 167°; C5 on C6 equatorial; C3 on C11 equatorial, 0.108
- 5: H12-O1-N2-C3 -50°; O1-N2-C3-C4 166°; C5 on C6 equatorial; C3 on C11 equatorial, 0.139

ON[C@H]1CC[C@@H]2CCNC[C@@H]21:

- 1: H12-O1-N2-C3 126°; O1-N2-C3-C4 170°; C5 on C6 axial; C3 on C11 equatorial, 0.000
- 2: H12-O1-N2-C3 128°; O1-N2-C3-C4 -72°; C5 on C6 axial; C3 on C11 equatorial, 0.049
- 3: H12-O1-N2-C3 123°; O1-N2-C3-C4 56°; C5 on C6 axial; C3 on C11 equatorial, 0.057
- 4: H12-O1-N2-C3 -123°; O1-N2-C3-C4 75°, 0.189

O=[N+]([O-])c1nccc(CF)n1:

- 1: O1-N2-C4-N5 49°; C7-C8-C9-F10 1°, 0.000
- 2: O1-N2-C4-N5 179°; C7-C8-C9-F10 0°, 0.025

COC(=O)/C(=C\S[C@H]1Cc2ncncc2S1)c1nnn[nH]1:

- 1: C1-O2-C3-O4 -1°; O2-C3-C5-C6 -2°; C5-C6-S7-C8 178°; C6-S7-C8-C9 -62°; C3-C5-C17-N18 -176°; hydrogen bond N21-H···O4 2.10 Å, 0.000
- 2: C1-O2-C3-O4 1°; O2-C3-C5-C6 1°; C5-C6-S7-C8 178°; C6-S7-C8-C9 167°; C3-C5-C17-N18 179°; hydrogen bond N21-H···O4 2.10 Å, 0.012
- 3: C1-O2-C3-O4 0°; O2-C3-C5-C6 -1°; C5-C6-S7-C8 -177°; C6-S7-C8-C9 80°; C3-C5-C17-N18 -180°; hydrogen bond N21-H···O4 2.11 Å, 0.033

CC(C)C[C@]1(C)CCSCN1:

- 1: C1-C2-C4-C5 99°; C2-C4-C5-C6 -59°; C4 on C5 axial; C6 on C5 equatorial, 0.000
- 2: C1-C2-C4-C5 171°; C2-C4-C5-C6 -46°; C4 on C5 equatorial; C6 on C5 axial, 0.003
- 3: C1-C2-C4-C5 98°; C2-C4-C5-C6 -170°; C4 on C5 equatorial; C6 on C5 axial, 0.031
- 4: C1-C2-C4-C5 64°; C2-C4-C5-C6 41°; C4 on C5 axial; C6 on C5 equatorial, 0.046
- 5: C1-C2-C4-C5 63°; C2-C4-C5-C6 44°; C4 on C5 equatorial; C6 on C5 axial, 0.055